# Conformers, calculated (isolated molecules, atoms numbered as in the SMILES, hydrogens last, ±0.1 kcal/mol)

## C/C(Br)=C/[S@](C)=O

conformer,shape,relative energy (kcal/mol)
1,C2-C4-S5-C6 -90°,0.00
2,C2-C4-S5-C6 81°,3.78

## C/C(Br)=C\[S@](C)=O

conformer,shape,relative energy (kcal/mol)
1,C2-C4-S5-C6 -123°,0.00
2,C2-C4-S5-C6 121°,0.17

## C/C(C#N)=C\CN

conformer,shape,relative energy (kcal/mol)
1,C2-C5-C6-N7 -117°; C5-C6-N7-H14 55°,0.00
2,C2-C5-C6-N7 -130°; C5-C6-N7-H14 -173°,0.09
3,C2-C5-C6-N7 -108°; C5-C6-N7-H14 -55°,1.27
4,C2-C5-C6-N7 0°; C5-C6-N7-H14 60°,3.82

## CC(C)=CB(O)O

conformer,shape,relative energy (kcal/mol)
1,C2-C4-B5-O6 178°; C4-B5-O6-H15 0°; C4-B5-O7-H16 -180°,0.00
2,C2-C4-B5-O6 153°; C4-B5-O6-H15 178°; C4-B5-O7-H16 -4°,1.18
3,C2-C4-B5-O6 -178°; C4-B5-O6-H15 -180°; C4-B5-O7-H16 180°,2.96